**Geometry (computed, isolated molecules, Å, at the energy minimum)**

NCCOC(=O)[C@@H](N)CN, C5H13N3O2

23
NCCOC(=O)[C@@H](N)CN
H -1.4146 1.4760 1.6606
H 3.0122 -2.2231 -0.6641
O -0.0404 -0.8115 1.0868
N 2.3419 -2.0643 0.0754
O -1.5389 -0.4966 -0.5597
C -1.4342 2.2720 -0.3263
N -0.6461 2.1654 -1.5542
H 1.0030 -3.5140 -0.5898
H 1.0356 1.9866 0.1843
H 0.6562 -1.9195 -1.2578
C 1.0029 -2.4469 -0.3641
H 1.0222 1.2645 1.6561
C -0.8043 1.4085 0.7552
H -2.4790 1.9843 -0.4576
H -0.9304 1.3398 -2.0641
H 2.3616 -1.0720 0.2732
N 0.5265 1.9093 1.0570
H 0.3515 -2.6990 1.6634
H -1.3984 3.3022 0.0222
H -0.9804 -2.5535 0.4752
C 0.0143 -2.2135 0.7523
H -0.8104 2.9611 -2.1530
C -0.8506 -0.0558 0.3288

Rotational constants (GHz): 2.190, 0.763, 0.729

C[C@H]1CC[C@@H](Cc2ccccc2)CC1, C14H20

34
C[C@H]1CC[C@@H](Cc2ccccc2)CC1
H -1.1137 0.6027 0.7574
H -1.7740 -0.9630 1.1844
C -2.2745 -1.7678 -1.3672
H 3.1060 0.3491 1.4638
H 0.1485 -2.0984 0.1439
H 0.7656 1.6930 0.0739
H 1.6930 2.9948 2.0345
H 0.3151 0.9194 2.5148
H 3.3078 2.8256 1.3459
H -1.5180 1.5249 -1.4018
C 2.2005 0.9676 1.4927
H 1.6279 0.2055 3.4276
H 2.9952 2.3051 3.0040
C 0.8111 -1.0994 1.9165
C -1.8862 0.5661 -1.7451
C -1.7916 -0.5420 -0.9049
C -2.9196 -0.7707 -3.4635
C 1.2029 0.2853 2.4246
H -2.5103 1.3273 -3.6515
H 1.6988 -1.7387 1.9286
H 0.0825 -1.5577 2.5891
H 2.1432 -0.9689 -0.5156
C -1.1511 -0.4436 0.4518
H -3.2058 -2.8415 -2.9715
H 2.3681 1.4764 -0.5966
H -3.3551 -0.8586 -4.4487
C 1.6346 1.0265 0.0762
C -2.8337 -1.8843 -2.6336
C 1.2409 -0.3555 -0.4374
C -2.4447 0.4558 -3.0150
H -2.2136 -2.6378 -0.7251
H 0.8218 -0.2826 -1.4425
C 0.2539 -1.0664 0.4916
C 2.5747 2.3517 1.9989

Rotational constants (GHz): 1.647, 0.350, 0.316

C[C@H]1CC[C@H](Cc2ccccc2)CC1, C14H20

34
C[C@H]1CC[C@H](Cc2ccccc2)CC1
H 2.2209 1.4999 2.0436
H -3.6159 -4.1393 -1.6383
H 0.1627 3.6754 2.6394
H -0.5085 -0.8641 1.0387
H -1.4955 -4.8430 -0.5708
C -2.8658 -2.1998 -2.1812
H 1.9122 3.8692 2.7439
H -0.8031 1.4884 1.7686
H 1.5381 1.7953 -1.6293
H 0.1165 0.5901 2.9639
H 1.2363 -0.7049 1.1665
C 0.3149 -0.1540 0.9438
C -2.7707 -3.4664 -1.6122
H 0.4352 -3.3075 -0.5233
C 1.2749 2.0113 1.8269
H 2.4716 0.9001 -0.4411
C 1.0998 3.1464 2.8235
C -1.5798 -3.8607 -1.0143
C 0.1534 0.9838 1.9457
C 1.3481 2.5326 0.3949
H 0.7290 -0.3229 -2.4927
C 0.3936 0.3676 -0.4881
C 1.5111 1.3993 -0.6114
H 0.4262 3.0829 0.1753
C -0.5738 -1.7223 -1.5524
H 1.5011 -1.3064 -1.2593
H -3.7858 -1.8866 -2.6547
H 1.0776 2.7729 3.8476
H 2.1705 3.2453 0.2998
H -1.8551 -0.3558 -2.5982
C -0.4912 -2.9936 -0.9873
C -1.7763 -1.3384 -2.1493
C 0.5838 -0.7634 -1.5028
H -0.5562 0.8685 -0.7153

Rotational constants (GHz): 1.741, 0.305, 0.292